Tautomeric equilibria, calculated (gas phase, 298.15 K, ±0.6 kcal/mol)

tautomer A: tautomer B; ΔH (A to B) (kcal/mol); ΔG (A to B) (kcal/mol); B at equilibrium (%)
- CC(O)=NCc1scnc1C=O: CC(=O)NCc1scnc1C=O; -12.5; -13.7; >99
- C=C(O)NCc1scnc1C=O: CC(=O)NCc1scnc1C=O; -25.9; -26.8; >99
- O=P(O)(O)OC=C(O)OCC1CC1: O=C(COP(=O)(O)O)OCC1CC1; -26.8; -24.9; >99
- NC=C(O)C(O)OCc1ccccc1: NCC(O)C(=O)OCc1ccccc1; -21.0; -20.7; >99
- N=CC(O)C(O)OCc1ccccc1: NCC(O)C(=O)OCc1ccccc1; -20.9; -20.6; >99
- NCC(O)=C(O)OCc1ccccc1: NCC(O)C(=O)OCc1ccccc1; -24.0; -23.9; >99
- NCC(=O)C(O)OCc1ccccc1: NCC(O)C(=O)OCc1ccccc1; -14.4; -13.5; >99
- CC(O)=NCNC(=O)NCCc1ccccc1: CC(=O)NCNC(=O)NCCc1ccccc1; -14.6; -14.9; >99
- CC(O)=NCN=C(O)NCCc1ccccc1: CC(=O)NCNC(=O)NCCc1ccccc1; -28.6; -30.0; >99
- C=C(O)NCNC(O)=NCCc1ccccc1: CC(=O)NCNC(=O)NCCc1ccccc1; -44.3; -44.6; >99
- C=C(O)NCNC(=O)NCCc1ccccc1: CC(=O)NCNC(=O)NCCc1ccccc1; -27.7; -28.5; >99